**Calculated electron affinities of radicals (isolated molecules, 298.15 K, machine-learned potential, ±0.6 kcal/mol)**

radical: anion; electron affinity (kcal/mol)
[NH]Cc1cccc(Oc2csnn2)c1: [NH-]Cc1cccc(Oc2csnn2)c1; 34.2
CC(=O)N1C[C](C(N)=O)CC1=O: CC(=O)N1C[C-](C(N)=O)CC1=O; 45.7
[CH2]C(=O)NCSCCc1ccccc1: [CH2-]C(=O)NCSCCc1ccccc1; 47.7
CC[CH]C(=O)C=CCC(F)(F)F: CC[CH-]C(=O)C=CCC(F)(F)F; 51.5
CCC([CH]C=O)C(F)(F)F: CCC([CH-]C=O)C(F)(F)F; 53.0
[CH2]C(=O)c1cccc(NC(=O)C[N+](=O)[O-])c1: [CH2-]C(=O)c1cccc(NC(=O)C[N+](=O)[O-])c1; 53.8
NC(=O)c1cccc(C(=O)O[CH]C=O)c1: NC(=O)c1cccc(C(=O)O[CH-]C=O)c1; 54.4
[CH2]C(=O)Oc1cc(OC(C)=O)ccn1: [CH2-]C(=O)Oc1cc(OC(C)=O)ccn1; 58.1
[CH2]C(=O)N1CC(C(N)=O)CC1=O: [CH2-]C(=O)N1CC(C(N)=O)CC1=O; 59.3
CC(=O)N1CC(C(N)=O)[CH]C1=O: CC(=O)N1CC(C(N)=O)[CH-]C1=O; 60.7
[CH2]C(=O)Oc1ccnc(OC(C)=O)c1: [CH2-]C(=O)Oc1ccnc(OC(C)=O)c1; 61.3
C1=NC=C(c2ccncc2)[N]1: c1cc(-c2cnc[n-]2)ccn1; 71.2
CC(=O)[N]CSCCc1ccccc1: CC(=O)[N-]CSCCc1ccccc1; 73.7
[NH]C(=O)c1cccc(C(=O)OCC=O)c1: [NH-]C(=O)c1cccc(C(=O)OCC=O)c1; 78.5
N#CC([O])(Cc1cccs1)c1ccco1: N#CC([O-])(Cc1cccs1)c1ccco1; 78.6
CC(=O)N1CC(C([NH])=O)CC1=O: CC(=O)N1CC(C([NH-])=O)CC1=O; 80.5
Cc1cocc1C([O])=O: Cc1cocc1C(=O)[O-]; 83.0
CC(=O)c1cccc([N]C(=O)C[N+](=O)[O-])c1: CC(=O)c1cccc([N-]C(=O)C[N+](=O)[O-])c1; 83.3